Computed vibrations of C/C=C/[C@H](C=O)C(C)C, C8H14O (isolated molecules, harmonic)

Frequencies (harmonic, cm-1): 59, 71, 94, 141, 179, 204, 214, 232, 249, 313, 334, 364, 409, 431, 528, 691, 799, 846, 897, 933, 938, 965, 976, 998, 1038, 1069, 1096, 1125, 1170, 1186, 1203, 1244, 1293, 1327, 1348, 1352, 1390, 1405, 1416, 1420, 1425, 1489, 1494, 1499, 1500, 1511, 1521, 1716, 1776, 2919, 3013, 3027, 3029, 3034, 3047, 3096, 3098, 3104, 3120, 3120, 3128, 3132, 3141
Zero-point energy: 531.6 kJ/mol
Entropy at 298.15 K (vibrations below 60 cm^-1 counted as 60): 431.9 J/(mol K)
Rotational constants (GHz): 2.171, 1.024, 0.757